Calculated heats of reaction (gas phase, 298.15 K, from a machine-learned potential, ±3 kJ/mol):

reaction: type | heat of reaction (kJ/mol)
CSCc1ccc([N+](=O)[O-])cc1 + O -> CSCc1ccccc1 + O[N+](=O)[O-]: reverse of the nitration of the aromatic ring with nitric acid | 128.3
FCCc1ccccc1Cl + Cl -> FCCc1ccccc1 + ClCl: reverse of the chlorination of the aromatic ring | 124.6
NC(O)c1ccc(Cl)cc1 + Cl -> NC(O)c1ccccc1 + ClCl: reverse of the chlorination of the aromatic ring | 122.1
OCCc1ccccc1 -> O=CCc1ccccc1 + [H][H]: reverse of the hydrogenation of the C=O bond | 77.0
OC(S)c1ccccc1Cl + Cl -> OC(S)c1ccccc1 + ClCl: reverse of the chlorination of the aromatic ring | 122.4
O=[N+]([O-])c1ccc(Br)cc1 + O -> Brc1ccccc1 + O[N+](=O)[O-]: reverse of the nitration of the aromatic ring with nitric acid | 123.4